## Enthalpies of isomers (calculated, isolated molecules, 298.15 K)

### C6H10N2O2 (±0.8 kJ/mol)

{"isomer": "C=C[C@@H](O/C=C/N)C(N)=O", "delta_h_relative_to_the_lowest_isomer_listed_kj_per_mol": 19}
{"isomer": "C=C[C@@H](O/C=C\\N)C(N)=O", "delta_h_relative_to_the_lowest_isomer_listed_kj_per_mol": 0}

### C12H14OS (±1 kJ/mol)

{"isomer": "C=C[C@@H](CO)S/C=C\\c1ccccc1", "delta_h_relative_to_the_lowest_isomer_listed_kj_per_mol": 3}
{"isomer": "C=C[C@@H](CO)S/C=C/c1ccccc1", "delta_h_relative_to_the_lowest_isomer_listed_kj_per_mol": 0}

### C14H24FN5O3 (±1.4 kJ/mol)

{"isomer": "CN[C@@H]1[C@@H]2O[C@H](C(=O)O)[C@@]2(F)[C@@](NC)(N(C)C)C[C@]1(C#N)CN", "delta_h_relative_to_the_lowest_isomer_listed_kj_per_mol": 57}
{"isomer": "CN[C@@H]1[C@H]2O[C@@H](C(=O)O)[C@@]2(F)[C@](NC)(N(C)C)C[C@@]1(C#N)CN", "delta_h_relative_to_the_lowest_isomer_listed_kj_per_mol": 19}
{"isomer": "CN[C@@H]1[C@@H]2O[C@H](C(=O)O)[C@]2(F)[C@](NC)(N(C)C)C[C@@]1(C#N)CN", "delta_h_relative_to_the_lowest_isomer_listed_kj_per_mol": 4}
{"isomer": "CN[C@@H]1[C@@H]2O[C@H](C(=O)O)[C@]2(F)[C@](NC)(N(C)C)C[C@]1(C#N)CN", "delta_h_relative_to_the_lowest_isomer_listed_kj_per_mol": 0}

### C14H16N2 (±1.1 kJ/mol)

{"isomer": "C=C[C@@H](C#N)C[C@H](C=C)c1ccc(N)cc1", "delta_h_relative_to_the_lowest_isomer_listed_kj_per_mol": 4}
{"isomer": "C=C[C@@H](C#N)C[C@@H](C=C)c1ccc(N)cc1", "delta_h_relative_to_the_lowest_isomer_listed_kj_per_mol": 0}

### C5H6O (±0.7 kJ/mol)

{"isomer": "C#C/C=C(\\C)O", "delta_h_relative_to_the_lowest_isomer_listed_kj_per_mol": 13}
{"isomer": "C#C/C=C(/C)O", "delta_h_relative_to_the_lowest_isomer_listed_kj_per_mol": 0}

### C10H17N5O3S2 (±1.3 kJ/mol)

{"isomer": "O=S(=O)(CCN[C@@H]1CCC[C@H]1/C=N\\O)c1n[nH]c(S)n1", "delta_h_relative_to_the_lowest_isomer_listed_kj_per_mol": 15}
{"isomer": "O=S(=O)(CCN[C@@H]1CCC[C@H]1/C=N/O)c1n[nH]c(S)n1", "delta_h_relative_to_the_lowest_isomer_listed_kj_per_mol": 10}
{"isomer": "O=S(=O)(CCN[C@@H]1CCC[C@@H]1/C=N\\O)c1n[nH]c(S)n1", "delta_h_relative_to_the_lowest_isomer_listed_kj_per_mol": 1}
{"isomer": "O=S(=O)(CCN[C@@H]1CCC[C@@H]1/C=N/O)c1n[nH]c(S)n1", "delta_h_relative_to_the_lowest_isomer_listed_kj_per_mol": 0}

### C10H12O2 (±0.9 kJ/mol)

{"isomer": "C=C(CO/C=C/C#CC)C(C)=O", "delta_h_relative_to_the_lowest_isomer_listed_kj_per_mol": 0}
{"isomer": "C=C(CO/C=C\\C#CC)C(C)=O", "delta_h_relative_to_the_lowest_isomer_listed_kj_per_mol": 0}

### C10H15F3OS (±1 kJ/mol)

{"isomer": "FC(F)(F)[C@@H]1C[C@@H]2CCCSCC[C@H]2O1", "delta_h_relative_to_the_lowest_isomer_listed_kj_per_mol": 8}
{"isomer": "FC(F)(F)[C@@H]1C[C@H]2CCCSCC[C@@H]2O1", "delta_h_relative_to_the_lowest_isomer_listed_kj_per_mol": 5}
{"isomer": "FC(F)(F)[C@@H]1C[C@H]2CCCSCC[C@H]2O1", "delta_h_relative_to_the_lowest_isomer_listed_kj_per_mol": 2}
{"isomer": "FC(F)(F)[C@@H]1C[C@@H]2CCCSCC[C@@H]2O1", "delta_h_relative_to_the_lowest_isomer_listed_kj_per_mol": 0}